# Computed vibrations (isolated molecules, harmonic)

## C#CCc1cc(C#C)no1, C8H5NO

Vibrational wavenumbers, cm⁻¹: 52, 87, 122, 157, 248, 303, 313, 436, 452, 514, 582, 624, 646, 654, 669, 674, 701, 750, 820, 950, 957, 978, 1013, 1030, 1142, 1235, 1238, 1368, 1439, 1474, 1484, 1648, 2188, 2190, 3051, 3089, 3295, 3463, 3464
Zero-point energy: 272 kJ/mol
Entropy at 298.15 K (vibrations below 60 cm^-1 counted as 60): 396.0 J/(mol K)
Rotational constants (GHz): 3.160, 0.768, 0.620

## CS[C@@H]1CCC[C@@H](C(C)(C)C)O1, C10H20OS

Vibrational wavenumbers, cm⁻¹: 54, 71, 80, 131, 151, 168, 195, 229, 252, 262, 266, 282, 319, 338, 361, 386, 406, 450, 481, 504, 546, 607, 727, 748, 791, 843, 876, 907, 918, 950, 954, 955, 963, 980, 985, 1019, 1034, 1060, 1066, 1098, 1106, 1140, 1181, 1225, 1248, 1267, 1286, 1299, 1307, 1345, 1355, 1371, 1376, 1380, 1394, 1398, 1402, 1415, 1429, 1472, 1479, 1485, 1488, 1492, 1494, 1498, 1503, 1510, 1514, 1530, 2984, 3024, 3027, 3034, 3038, 3040, 3041, 3046, 3073, 3087, 3095, 3096, 3099, 3101, 3105, 3114, 3123, 3126, 3136, 3152
Zero-point energy: 756 kJ/mol
Entropy at 298.15 K (vibrations below 60 cm^-1 counted as 60): 484.0 J/(mol K)
Rotational constants (GHz): 1.158, 0.621, 0.487

## CS[C@@](O)(c1conn1)[C@H]1C[C@@H](O)[C@@H]2C[C@]2(C(C)C)[C@@H]1[N+](=O)[O-], C14H21N3O5S

Vibrational wavenumbers, cm⁻¹: 17, 30, 67, 74, 78, 82, 98, 106, 115, 132, 155, 174, 177, 186, 207, 224, 230, 249, 267, 275, 283, 290, 305, 314, 333, 349, 358, 382, 409, 428, 437, 474, 490, 526, 550, 572, 580, 626, 635, 666, 715, 733, 748, 771, 797, 812, 848, 866, 881, 902, 930, 936, 944, 957, 975, 976, 983, 989, 998, 1010, 1041, 1044, 1061, 1072, 1087, 1095, 1114, 1132, 1142, 1144, 1156, 1170, 1184, 1204, 1235, 1246, 1272, 1298, 1302, 1310, 1328, 1333, 1352, 1358, 1359, 1363, 1376, 1393, 1398, 1402, 1411, 1424, 1426, 1444, 1446, 1476, 1491, 1491, 1493, 1502, 1510, 1513, 1521, 1605, 1632, 2998, 3029, 3030, 3033, 3039, 3053, 3069, 3103, 3106, 3113, 3117, 3124, 3130, 3147, 3151, 3152, 3156, 3240, 3304, 3804, 3841
Zero-point energy: 932 kJ/mol
Entropy at 298.15 K (vibrations below 60 cm^-1 counted as 60): 662.9 J/(mol K)
Rotational constants (GHz): 0.383, 0.205, 0.160

## C=C[C@@]1(S(C)(=O)=O)CC[C@@H]2[C@@H](B(O)O)CS[C@@H]2C1, C11H19BO4S2

Vibrational wavenumbers, cm⁻¹: 24, 41, 52, 77, 81, 113, 124, 157, 160, 194, 210, 212, 247, 272, 283, 293, 310, 345, 366, 384, 398, 442, 451, 456, 473, 507, 514, 541, 554, 565, 625, 635, 662, 723, 739, 764, 772, 807, 853, 878, 912, 935, 947, 950, 955, 963, 969, 973, 1002, 1028, 1032, 1035, 1038, 1069, 1080, 1120, 1129, 1152, 1172, 1193, 1194, 1235, 1240, 1256, 1265, 1306, 1322, 1328, 1344, 1349, 1353, 1357, 1373, 1374, 1380, 1397, 1401, 1425, 1453, 1459, 1467, 1496, 1498, 1499, 1512, 1684, 3030, 3038, 3048, 3051, 3052, 3056, 3067, 3082, 3086, 3104, 3106, 3125, 3151, 3164, 3170, 3185, 3241, 3864, 3868
Zero-point energy: 798 kJ/mol
Entropy at 298.15 K (vibrations below 60 cm^-1 counted as 60): 579.2 J/(mol K)
Rotational constants (GHz): 0.567, 0.230, 0.209

## C=C[C@@]1(S(C)(=O)=O)CC[C@@H]2[C@H](C1)SC[C@@H]2B(O)O, C11H19BO4S2

Vibrational wavenumbers, cm⁻¹: 24, 42, 61, 70, 73, 107, 116, 142, 174, 198, 210, 233, 249, 260, 278, 301, 305, 339, 359, 365, 394, 452, 469, 495, 507, 512, 521, 536, 562, 594, 616, 632, 669, 696, 728, 744, 769, 816, 836, 865, 922, 936, 947, 955, 963, 967, 981, 992, 1007, 1007, 1023, 1034, 1057, 1070, 1088, 1116, 1128, 1152, 1171, 1187, 1210, 1232, 1248, 1261, 1280, 1292, 1319, 1336, 1338, 1343, 1346, 1354, 1367, 1372, 1400, 1404, 1411, 1425, 1451, 1460, 1465, 1487, 1490, 1506, 1511, 1679, 2997, 3007, 3032, 3040, 3040, 3048, 3064, 3079, 3088, 3090, 3119, 3131, 3155, 3166, 3168, 3183, 3248, 3846, 3889
Zero-point energy: 798 kJ/mol
Entropy at 298.15 K (vibrations below 60 cm^-1 counted as 60): 580.5 J/(mol K)
Rotational constants (GHz): 0.687, 0.209, 0.196